## Reaction thermochemistry, computed (isolated molecules, 298.15 K, ±0.6 kcal/mol)

reaction: heat of reaction (kcal/mol)
C1=NC1c1ccncc1 + ClCl = Clc1cc(C2C=N2)ccn1 + Cl: -30.8
C1=NC1c1ccncc1 + ClCl = ClC1(c2ccncc2)C=N1 + Cl: -29.2